Computed bond strengths (isolated molecules, 298.15 K, some bonds left out, ±2 kJ/mol):

CC(=O)NCC(=O)C=C(O)c1ccncc1

bond  radicals formed                                        bond dissociation enthalpy (kJ/mol)
C-H   CC(=O)N[CH]C(=O)C=C(O)c1ccncc1 + [H] (hydrogen atom)   332
C-C   [CH2]NC(C)=O + O=[C]C=C(O)c1ccncc1                     349
C-C   [CH3] (methyl radical) + O=[C]NCC(=O)C=C(O)c1ccncc1    373
C-N   CC([NH])=O + [CH2]C(=O)C=C(O)c1ccncc1                  378
O-H   CC(=O)NCC(=O)C=C([O])c1ccncc1 + [H] (hydrogen atom)    404
C-N   C[C]=O (acetyl radical) + [NH]CC(=O)C=C(O)c1ccncc1     407
C-H   [CH2]C(=O)NCC(=O)C=C(O)c1ccncc1 + [H] (hydrogen atom)  412
C-H   CC(=O)NCC(=O)C=C(O)c1c[c]ncc1 + [H] (hydrogen atom)    451
N-H   CC(=O)[N]CC(=O)C=C(O)c1ccncc1 + [H] (hydrogen atom)    458
C-C   CC(=O)NC[C]=O + [CH]=C(O)c1ccncc1                      467
C-H   CC(=O)NCC(=O)C=C(O)c1[c]cncc1 + [H] (hydrogen atom)    471
C-O   CC(=O)NCC(=O)C=[C]c1ccncc1 + [OH] (hydroxyl radical)   475
C-H   CC(=O)NCC(=O)[C]=C(O)c1ccncc1 + [H] (hydrogen atom)    486

CC(=O)OC(O)=CC(=O)CC1CCC1

bond  radicals formed                                      bond dissociation enthalpy (kJ/mol)
C-O   C[C]=O (acetyl radical) + [O]C(O)=CC(=O)CC1CCC1      284
C-C   [CH2]C(=O)C=C(O)OC(C)=O + [CH]1CCC1                  353
O-H   CC(=O)OC([O])=CC(=O)CC1CCC1 + [H] (hydrogen atom)    370
C-C   CC(=O)OC(O)=C[C]=O + [CH2]C1CCC1                     373
C-H   CC(=O)OC(O)=CC(=O)[CH]C1CCC1 + [H] (hydrogen atom)   377
C-C   [CH3] (methyl radical) + O=[C]OC(O)=CC(=O)CC1CCC1    388
C-H   CC(=O)OC(O)=CC(=O)C[C]1CCC1 + [H] (hydrogen atom)    409
C-H   [CH2]C(=O)OC(O)=CC(=O)CC1CCC1 + [H] (hydrogen atom)  411
C-H   CC(=O)OC(O)=CC(=O)CC1C[CH]C1 + [H] (hydrogen atom)   419
C-H   CC(=O)OC(O)=CC(=O)CC1[CH]CC1 + [H] (hydrogen atom)   422
C-C   [CH]=C(O)OC(C)=O + O=[C]CC1CCC1                      464
C-H   CC(=O)OC(O)=[C]C(=O)CC1CCC1 + [H] (hydrogen atom)    488
C-O   CC(=O)O[C]=CC(=O)CC1CCC1 + [OH] (hydroxyl radical)   513

CC(=O)OC(O)=CC(=O)CCc1ccccc1

bond  radicals formed                                           bond dissociation enthalpy (kJ/mol)
C-O   C[C]=O (acetyl radical) + [O]C(O)=CC(=O)CCc1ccccc1        285
C-C   [CH2]C(=O)C=C(O)OC(C)=O + [CH2]c1ccccc1 (benzyl radical)  302
O-H   CC(=O)OC([O])=CC(=O)CCc1ccccc1 + [H] (hydrogen atom)      370
C-H   CC(=O)OC(O)=CC(=O)C[CH]c1ccccc1 + [H] (hydrogen atom)     371
C-C   CC(=O)OC(O)=C[C]=O + [CH2]Cc1ccccc1                       381
C-H   CC(=O)OC(O)=CC(=O)[CH]Cc1ccccc1 + [H] (hydrogen atom)     383
C-C   [CH3] (methyl radical) + O=[C]OC(O)=CC(=O)CCc1ccccc1      388
C-H   [CH2]C(=O)OC(O)=CC(=O)CCc1ccccc1 + [H] (hydrogen atom)    411
C-C   [CH2]CC(=O)C=C(O)OC(C)=O + [c]1ccccc1 (phenyl radical)    433
C-C   [CH]=C(O)OC(C)=O + O=[C]CCc1ccccc1                        467
C-H   CC(=O)OC(O)=CC(=O)CCc1c[c]ccc1 + [H] (hydrogen atom)      472
C-H   CC(=O)OC(O)=CC(=O)CCc1cc[c]cc1 + [H] (hydrogen atom)      472
C-H   CC(=O)OC(O)=CC(=O)CCc1[c]cccc1 + [H] (hydrogen atom)      473
C-H   CC(=O)OC(O)=[C]C(=O)CCc1ccccc1 + [H] (hydrogen atom)      491
C-O   CC(=O)O[C]=CC(=O)CCc1ccccc1 + [OH] (hydroxyl radical)     515

CC(=O)OCC(=O)C=C(O)CN

bond  radicals formed                                   bond dissociation enthalpy (kJ/mol)
C-N   [CH2]C(O)=CC(=O)COC(C)=O + [NH2] (amino radical)  312
C-H   CC(=O)OCC(=O)C=C(O)[CH]N + [H] (hydrogen atom)    314
C-O   CC([O])=O + [CH2]C(=O)C=C(O)CN                    339
C-C   [CH2]OC(C)=O + NCC(O)=C[C]=O                      360
C-H   CC(=O)O[CH]C(=O)C=C(O)CN + [H] (hydrogen atom)    380
O-H   CC(=O)OCC(=O)C=C([O])CN + [H] (hydrogen atom)     397
C-C   [CH3] (methyl radical) + NCC(O)=CC(=O)CO[C]=O     401
C-H   [CH2]C(=O)OCC(=O)C=C(O)CN + [H] (hydrogen atom)   413
C-O   C[C]=O (acetyl radical) + NCC(O)=CC(=O)C[O]       417
N-H   CC(=O)OCC(=O)C=C(O)C[NH] + [H] (hydrogen atom)    420
C-C   CC(=O)OC[C]=O + [CH]=C(O)CN                       457
C-H   CC(=O)OCC(=O)[C]=C(O)CN + [H] (hydrogen atom)     487
C-O   CC(=O)OCC(=O)C=[C]CN + [OH] (hydroxyl radical)    498

CC(=O)OCC(=O)C=C(O)CO

bond  radicals formed                                     bond dissociation enthalpy (kJ/mol)
C-H   CC(=O)OCC(=O)C=C(O)[CH]O + [H] (hydrogen atom)      327
C-O   CC([O])=O + [CH2]C(=O)C=C(O)CO                      337
C-O   [CH2]C(O)=CC(=O)COC(C)=O + [OH] (hydroxyl radical)  341
C-C   [CH2]OC(C)=O + O=[C]C=C(O)CO                        359
C-H   CC(=O)O[CH]C(=O)C=C(O)CO + [H] (hydrogen atom)      373
O-H   CC(=O)OCC(=O)C=C([O])CO + [H] (hydrogen atom)       387
C-C   [CH3] (methyl radical) + O=[C]OCC(=O)C=C(O)CO       399
C-H   [CH2]C(=O)OCC(=O)C=C(O)CO + [H] (hydrogen atom)     414
C-O   C[C]=O (acetyl radical) + [O]CC(=O)C=C(O)CO         416
O-H   CC(=O)OCC(=O)C=C(O)C[O] + [H] (hydrogen atom)       441
C-C   CC(=O)OC[C]=O + [CH]=C(O)CO                         456
C-H   CC(=O)OCC(=O)[C]=C(O)CO + [H] (hydrogen atom)       488
C-O   CC(=O)OCC(=O)C=[C]CO + [OH] (hydroxyl radical)      496

CC(=O)OCC(=O)C=CO

bond  radicals formed                                bond dissociation enthalpy (kJ/mol)
C-O   CC([O])=O + [CH2]C(=O)C=CO                     338
C-C   [CH2]OC(C)=O + O=[C]C=CO                       359
C-H   CC(=O)O[CH]C(=O)C=CO + [H] (hydrogen atom)     374
O-H   CC(=O)OCC(=O)C=C[O] + [H] (hydrogen atom)      396
C-C   [CH3] (methyl radical) + O=[C]OCC(=O)C=CO      402
C-H   [CH2]C(=O)OCC(=O)C=CO + [H] (hydrogen atom)    413
C-O   C[C]=O (acetyl radical) + [O]CC(=O)C=CO        417
C-C   CC(=O)OC[C]=O + [CH]=CO                        452
C-H   CC(=O)OCC(=O)[C]=CO + [H] (hydrogen atom)      487
C-O   [CH]=CC(=O)COC(C)=O + [OH] (hydroxyl radical)  498